# Conformers (computed, isolated molecules, atoms numbered as in the SMILES, hydrogens last, ±0.1 kcal/mol)

## CC(=O)[C@H](O)/C=C/C(=O)c1ccccc1

conformer: shape | energy above the lowest (kcal/mol)
1: C1-C2-C4-O5 178°; C2-C4-O5-H20 2°; C2-C4-C6-C7 116°; C6-C7-C8-O9 11°; C7-C8-C10-C11 -167°; hydrogen bond O5-H···O3 1.97 Å | 0.00
2: C1-C2-C4-O5 178°; C2-C4-O5-H20 3°; C2-C4-C6-C7 117°; C6-C7-C8-O9 -5°; C7-C8-C10-C11 169°; hydrogen bond O5-H···O3 1.97 Å | 0.11
3: C1-C2-C4-O5 178°; C2-C4-O5-H20 4°; C2-C4-C6-C7 116°; C6-C7-C8-O9 -8°; C7-C8-C10-C11 -15°; hydrogen bond O5-H···O3 1.97 Å | 0.13
4: C1-C2-C4-O5 178°; C2-C4-O5-H20 2°; C2-C4-C6-C7 -113°; C6-C7-C8-O9 -19°; C7-C8-C10-C11 167°; hydrogen bond O5-H···O3 1.97 Å | 1.47

## CC(=O)[C@H](O)/C=C\C(=O)c1ccccc1

1: C1-C2-C4-O5 -179°; C2-C4-O5-H20 1°; C2-C4-C6-C7 -103°; C6-C7-C8-O9 25°; C7-C8-C10-C11 -165°; hydrogen bond O5-H···O3 1.94 Å | 0.00
2: C1-C2-C4-O5 -177°; C2-C4-O5-H20 0°; C2-C4-C6-C7 -103°; C6-C7-C8-O9 25°; C7-C8-C10-C11 -163°; hydrogen bond O5-H···O3 1.94 Å | 0.01
3: C1-C2-C4-O5 179°; C2-C4-O5-H20 2°; C2-C4-C6-C7 -105°; C6-C7-C8-O9 28°; C7-C8-C10-C11 -164°; hydrogen bond O5-H···O3 1.95 Å | 0.02
4: C1-C2-C4-O5 -28°; C2-C4-O5-H20 168°; C2-C4-C6-C7 -167°; C6-C7-C8-O9 -23°; C7-C8-C10-C11 -18°; hydrogen bond O5-H···O9 1.90 Å | 1.39

## CC(=O)OCCC1CCCC1

1: C1-C2-O4-C5 180°; C2-O4-C5-C6 179°; O4-C5-C6-C7 -62°; C5-C6-C7-C8 -177° | 0.00
2: C1-C2-O4-C5 177°; C2-O4-C5-C6 -105°; O4-C5-C6-C7 68°; C5-C6-C7-C8 -175° | 0.01
3: C1-C2-O4-C5 -179°; C2-O4-C5-C6 83°; O4-C5-C6-C7 57°; C5-C6-C7-C8 61° | 0.15
4: C1-C2-O4-C5 -178°; C2-O4-C5-C6 83°; O4-C5-C6-C7 177°; C5-C6-C7-C8 64° | 0.19
5: C1-C2-O4-C5 180°; C2-O4-C5-C6 180°; O4-C5-C6-C7 -178°; C5-C6-C7-C8 180° | 0.25